Enthalpies of isomers (calculated, gas phase, 298.15 K)

C11H15N3O2S (±0.7 kcal/mol):

isomer: ΔH relative to the lowest isomer listed (kcal/mol)
- N#CN(C(=O)N[C@@H]1C[C@@H]2CS[C@@H]21)[C@@H]1CCOC1: 45.9
- O=C(N[C@@H]1CCCCCO1)[C@@H]1Cc2snnc21: 57.6
- O=S(=O)(NC1CCCC1)c1ncnc2c1CC2: 42.6
- CC(=O)N[C@@H](c1c(C#N)c(C)cn1C)[C@H](O)S: 0.0

C7H9NS (±0.4 kcal/mol):

- C=CCc1sncc1C: 21.6
- c1cc2c([nH]1)SCCC2: 8.0
- CSc1cccnc1C: 7.6
- CSC=C=CCCC#N: 47.9
- c1nc2c(s1)CCCC2: 0.0
- C=CCS/C=C/CC#N: 40.3
- CSc1cnccc1C: 8.6
- c1cc2c(s1)CCNC2: 12.5

C11H11N (±0.2 kcal/mol):

- CC#C[C@@H]1N[C@@H]1c1ccccc1: 1.3
- CC#C[C@@H]1N[C@H]1c1ccccc1: 0.0

C14H18ClF3N2O2S2 (±0.3 kcal/mol):

- C#C[C@@]12CS[C@@H](SC)N(C(F)(F)F)[C@]1(C=O)CCO[C@@H](Cl)[C@H]2NC: 2.6
- C#C[C@@]12CS[C@@H](SC)N(C(F)(F)F)[C@@]1(C=O)CCO[C@H](Cl)[C@H]2NC: 0.3
- C#C[C@@]12CS[C@@H](SC)N(C(F)(F)F)[C@@]1(C=O)CCO[C@@H](Cl)[C@@H]2NC: 1.8
- C#C[C@@]12CS[C@@H](SC)N(C(F)(F)F)[C@]1(C=O)CCO[C@@H](Cl)[C@@H]2NC: 0.0

C12H17ClN4O3 (±0.3 kcal/mol):

- CC(=O)Cc1cnc(N(O)[C@@](C)(/C=N/O)CN)c(Cl)c1: 0.0
- CC(=O)Cc1cnc(N(O)[C@@](C)(/C=N\O)CN)c(Cl)c1: 2.8

C12H14O2 (±0.6 kcal/mol):

- COCC(=O)c1cccc(C2CC2)c1: 38.0
- COc1cccc(C(=O)CC2CC2)c1: 33.0
- CCc1cccc(C(=O)CC(C)=O)c1: 0.0